Isomers of C14H16O3 (calculated, isolated molecules, 298.15 K, ±1.1 kJ/mol):

| isomer | relative enthalpy (kJ/mol) |
| --- | --- |
| C=C(CO/C=C/c1ccc(C)cc1)CC(=O)O | 4 |
| C=C(CO/C=C\c1ccc(C)cc1)CC(=O)O | 0 |